Conformers of O=C(NC1CCC1)N[C@]12CC[C@H]1CCCS2 (calculated, isolated molecules, atoms numbered as in the SMILES, hydrogens last, ±0.004 eV)

| conformer | shape | relative energy (eV) |
| --- | --- | --- |
| 1 | O1-C2-N3-C4 7°; C2-N3-C4-C5 -165°; O1-C2-N8-C9 150°; C2-N8-C9-C10 -51°; N8 on C9 axial; C10 on C9 axial; C11 on C12 axial | 0.000 |
| 2 | O1-C2-N3-C4 -3°; C2-N3-C4-C5 144°; O1-C2-N8-C9 12°; C2-N8-C9-C10 48°; N8 on C9 axial; C10 on C9 axial; C11 on C12 axial | 0.017 |
| 3 | O1-C2-N3-C4 8°; C2-N3-C4-C5 -171°; O1-C2-N8-C9 151°; C2-N8-C9-C10 -52° | 0.056 |
| 4 | O1-C2-N3-C4 -169°; C2-N3-C4-C5 69°; O1-C2-N8-C9 -16°; C2-N8-C9-C10 167°; N8 on C9 axial; C10 on C9 axial; C11 on C12 axial | 0.088 |
| 5 | O1-C2-N3-C4 10°; C2-N3-C4-C5 -146°; O1-C2-N8-C9 13°; C2-N8-C9-C10 48° | 0.094 |